## Calculated geometry (gas phase, Å, at the energy minimum)

19
C6H12S
C -1.1939 -0.3254 -0.5551
S 1.0900 -0.9822 0.6706
C -0.0988 0.3548 0.2566
H 1.2075 2.5738 1.3141
H 2.0880 3.0336 -0.1425
H 1.0272 1.1293 -1.3844
C -0.0391 -2.3305 0.1864
H 0.2838 -2.7438 -0.7677
C 1.6403 2.1947 0.3878
H -0.8544 -0.4399 -1.5880
H -1.8538 -1.5765 1.0611
H -0.5183 0.7195 1.1977
H -0.1891 2.2300 -0.7453
H 2.4377 1.4996 0.6503
C -1.4186 -1.6948 0.0674
H 0.0000 -3.1136 0.9394
H -2.1002 0.2816 -0.5629
C 0.5818 1.5072 -0.4618
H -2.0902 -2.3173 -0.5240

Structure: CC[C@H]1CCCS1

43
C18H21NO2S
C -0.4474 2.3686 0.8089
H -1.2142 -1.1323 4.6131
C 1.2527 0.7948 2.7346
H 0.5329 -1.3283 4.5315
C 0.6072 -1.9423 -1.4908
C -0.4909 -0.9003 -3.3920
H -1.7715 0.8455 -3.4178
H 1.3644 -3.6008 -4.3620
C -0.8567 -0.0061 -1.0390
H -0.9544 -1.0102 -7.1940
H 1.8204 -3.6731 -1.9149
H -1.1372 2.7078 0.0394
C -0.2211 -0.9612 -1.9892
C 1.1843 -2.9088 -2.3372
H -0.8295 0.8895 3.2351
C -1.2938 0.0878 -4.0162
C 1.0982 3.3668 2.8530
N -0.0715 -1.9020 -5.5880
C 0.9379 -2.8768 -3.6829
C 1.4220 2.0642 3.5688
H 2.4584 2.1310 3.9112
H 0.7984 1.9816 4.4620
H -1.8310 0.7511 1.1164
C 0.1065 -1.8736 -4.2360
C -0.4337 -1.1047 2.5958
C -0.4053 -1.5861 4.0399
H -0.5195 -2.6675 4.0964
C -0.2111 0.4052 2.4740
H -2.0583 0.7894 -5.8819
H 1.7901 0.8867 1.7864
H 0.5635 2.4416 0.4051
H 1.7914 3.5324 2.0258
H 0.3269 -1.6269 2.0118
S -0.5775 3.5235 2.1872
O -0.1628 0.0901 0.1064
H -1.3971 -1.3647 2.1496
C -0.8271 -0.9699 -6.1189
C -0.7531 0.9122 1.1453
O -1.8816 0.6014 -1.2435
H 1.7380 -0.0212 3.2721
H 1.2053 4.2073 3.5389
C -1.4555 0.0504 -5.3746
H 0.8031 -1.9724 -0.4299

Structure: CC[C@H]1CCCSC[C@H]1OC(=O)c1cccc2ncccc12

49
C16H25F3N2O3
H -2.2414 0.2110 0.2268
C -0.4629 2.3848 0.1765
C 0.7207 -2.2827 1.8283
H 1.4087 -3.5618 3.4268
H 1.9132 -1.2367 -0.5826
C 0.5271 1.3700 -2.8381
H 0.5897 1.0159 -3.8697
C -0.4481 -1.3537 1.4671
H 0.7881 -2.0246 3.9992
H -0.0339 2.2973 -2.8326
H 1.6705 -1.7659 1.6753
H -0.7520 4.9795 0.4770
C -0.5255 -1.0178 -0.0387
C 1.9421 1.5908 -2.2886
O -0.6028 3.0909 1.3290
C 2.5420 0.2801 -1.7989
C 0.4130 0.1199 -0.5765
H 0.1740 -0.6559 -2.4394
H -1.3384 4.7687 2.1495
H 2.5908 2.0183 -3.0526
C 0.6489 0.8762 1.7379
C -1.6749 0.1804 -1.8775
N 0.2582 1.2503 0.3781
O -0.9338 2.7844 -0.8664
H -2.1482 1.1560 -1.8979
H -2.6331 -1.3095 -0.5367
H 1.6208 0.3934 1.6605
H 2.5157 -0.4452 -2.6219
H 1.9113 2.2975 -1.4577
C -0.3989 -0.0655 2.2970
H 0.7247 -3.1364 1.1543
C -0.1502 0.2888 -1.9991
C -1.2935 4.3291 1.1589
H -0.1839 -0.3100 3.3364
H -2.0801 -0.4201 -2.6900
F -0.1761 -4.2579 -1.3986
C 0.6419 -2.8075 3.2572
F -1.7462 -2.9655 -2.0866
H -0.3277 -3.2706 3.4455
O -0.0944 -2.1910 -0.8066
F -1.6828 -3.5599 -0.0242
H -2.2933 4.1613 0.7682
C -0.9159 -3.2068 -1.0635
H -1.3646 0.4433 2.2889
H 3.5866 0.4191 -1.5221
H -1.3701 -1.8876 1.7132
C -1.8956 -0.5114 -0.5122
N 1.8243 -0.2310 -0.6130
H 0.7559 1.7681 2.3404

Structure: CC[C@H]1CCN(C(=O)OC)[C@]23NCCC[C@@H]2CC[C@]13OC(F)(F)F